## Conformers of C1CSC[C@@H](CS[C@@H]2CCCS[C@@H]3OCCC[C@H]23)C1 (computed, gas phase, atoms numbered as in the SMILES, hydrogens last, from a machine-learned potential, ±0.4 kJ/mol)

conformer  shape                                                   ΔE (kJ/mol)
1          C4-C5-C6-S7 -173°; C5-C6-S7-C8 66°; C6-S7-C8-C9 -95°    0.0
2          C4-C5-C6-S7 -175°; C5-C6-S7-C8 -98°; C6-S7-C8-C9 -73°   1.0
3          C4-C5-C6-S7 -173°; C5-C6-S7-C8 171°; C6-S7-C8-C9 -175°  1.7
4          C4-C5-C6-S7 -172°; C5-C6-S7-C8 178°; C6-S7-C8-C9 -74°   1.8
5          C4-C5-C6-S7 -179°; C5-C6-S7-C8 51°; C6-S7-C8-C9 -173°   7.1